Conformers of CC(=O)c1noc(/C=C/[C@H]2CCC[C@H](C#N)C2)n1, calculated (gas phase, atoms numbered as in the SMILES, hydrogens last, machine-learned potential, ±0.4 kJ/mol)

conformer: shape | energy above the lowest (kJ/mol)
1: C1-C2-C4-N5 1°; O6-C7-C8-C9 180°; C8-C9-C10-C11 -3°; C9 on C10 equatorial; C15 on C14 axial | 0.0
2: C1-C2-C4-N5 1°; O6-C7-C8-C9 1°; C8-C9-C10-C11 -121°; C9 on C10 equatorial; C15 on C14 axial | 0.7
3: C1-C2-C4-N5 176°; O6-C7-C8-C9 177°; C8-C9-C10-C11 -4°; C9 on C10 equatorial; C15 on C14 axial | 4.5
4: C1-C2-C4-N5 -180°; O6-C7-C8-C9 -1°; C8-C9-C10-C11 -4°; C9 on C10 equatorial; C15 on C14 axial | 4.6
5: C1-C2-C4-N5 179°; O6-C7-C8-C9 0°; C8-C9-C10-C11 -122°; C9 on C10 equatorial; C15 on C14 axial | 4.8